## Conformers of CS/C(=C/OC(C)=O)C1CC1, computed (isolated molecules, atoms numbered as in the SMILES, hydrogens last, ±0.004 eV)

{"conformer": "1", "shape": "C1-S2-C3-C4 97°; C3-C4-O5-C6 177°; C4-O5-C6-C7 179°; S2-C3-C9-C10 21°", "delta_e_ev": 0.000}
{"conformer": "2", "shape": "C1-S2-C3-C4 -95°; C3-C4-O5-C6 -179°; C4-O5-C6-C7 179°; S2-C3-C9-C10 48°", "delta_e_ev": 0.001}
{"conformer": "3", "shape": "C1-S2-C3-C4 -117°; C3-C4-O5-C6 -178°; C4-O5-C6-C7 -179°; S2-C3-C9-C10 142°", "delta_e_ev": 0.090}
{"conformer": "4", "shape": "C1-S2-C3-C4 -117°; C3-C4-O5-C6 -179°; C4-O5-C6-C7 179°; S2-C3-C9-C10 -146°", "delta_e_ev": 0.091}